## Computed conformers of CC(C)[C@H](O)/C=C/OC(F)(F)F (isolated molecules, atoms numbered as in the SMILES, hydrogens last, machine-learned potential, ±0.1 kcal/mol)

conformer: shape, ΔE (kcal/mol)
- 1: C1-C2-C4-O5 63°; C2-C4-O5-H21 -176°; C2-C4-C6-C7 -120°; C6-C7-O8-C9 -174°; C7-O8-C9-F10 -61°, 0.00
- 2: C1-C2-C4-O5 60°; C2-C4-O5-H21 65°; C2-C4-C6-C7 126°; C6-C7-O8-C9 174°; C7-O8-C9-F10 60°, 0.36
- 3: C1-C2-C4-O5 58°; C2-C4-O5-H21 165°; C2-C4-C6-C7 112°; C6-C7-O8-C9 177°; C7-O8-C9-F10 -61°, 0.44
- 4: C1-C2-C4-O5 -56°; C2-C4-O5-H21 -172°; C2-C4-C6-C7 -124°; C6-C7-O8-C9 1°; C7-O8-C9-F10 -60°, 0.63
- 5: C1-C2-C4-O5 -170°; C2-C4-O5-H21 -175°; C2-C4-C6-C7 -118°; C6-C7-O8-C9 0°; C7-O8-C9-F10 -60°, 0.89